# Conformers (calculated, gas phase, atoms numbered as in the SMILES, hydrogens last, ±0.4 kJ/mol)

## C1CC[C@H](CN[C@@]23CCCC[C@@H]2CCC3)OC1

conformer	shape	energy above the lowest (kJ/mol)
1	C3-C4-C5-N6 65°; C4-C5-N6-C7 -175°; C5-N6-C7-C8 72°; C5 on C4 equatorial; N6 on C7 axial; C15 on C7 equatorial; C13 on C12 axial	0.0
2	C3-C4-C5-N6 67°; C4-C5-N6-C7 -168°; C5-N6-C7-C8 -164°; C5 on C4 equatorial; N6 on C7 axial; C15 on C7 equatorial; C13 on C12 axial	3.3
3	C3-C4-C5-N6 61°; C4-C5-N6-C7 65°; C5-N6-C7-C8 48°; C5 on C4 equatorial; N6 on C7 axial; C15 on C7 equatorial; C13 on C12 axial	6.8
4	C3-C4-C5-N6 -45°; C4-C5-N6-C7 -86°; C5-N6-C7-C8 94°; C5 on C4 equatorial; N6 on C7 axial; C15 on C7 equatorial; C13 on C12 axial	11.8
5	C3-C4-C5-N6 -61°; C4-C5-N6-C7 170°; C5-N6-C7-C8 173°	12.0

## C(#C[C@]12CCC[C@H]1CCNCC2)[C@H]1CCc2cncnc21

conformer	shape	energy above the lowest (kJ/mol)
1	differs in other angles	0.0
2	differs in other angles	3.4
3	differs in other angles	3.7
4	differs in other angles	4.5
5	differs in other angles	7.4

## C(#C[C@]12CCC[C@H]1CCNCC2)[C@@H]1CCc2cncnc21

conformer	shape	energy above the lowest (kJ/mol)
1	differs in other angles	0.0
2	differs in other angles	0.7
3	differs in other angles	10.7
4	differs in other angles	11.2
5	differs in other angles	13.8

## C(#C[C@]12CCC[C@@H]1CCNCC2)[C@H]1CCc2cncnc21

conformer	shape	energy above the lowest (kJ/mol)
1	differs in other angles	0.0
2	differs in other angles	0.5
3	differs in other angles	4.5
4	differs in other angles	5.0
5	differs in other angles	5.0

## N#Cc1ccc(C[C@H](CC(=O)O)C(=O)O)cc1

conformer	shape	energy above the lowest (kJ/mol)
1	C5-C6-C7-C8 106°; C6-C7-C8-C9 -65°; C7-C8-C9-C10 175°; C8-C9-C10-O11 -8°; C9-C10-O12-H25 180°	0.0
2	C5-C6-C7-C8 -74°; C6-C7-C8-C9 -51°; C7-C8-C9-C10 -64°; C8-C9-C10-O11 15°; C9-C10-O12-H25 -179°	1.9
3	C5-C6-C7-C8 -98°; C6-C7-C8-C9 44°; C7-C8-C9-C10 63°; C8-C9-C10-O11 11°; C9-C10-O12-H25 -178°	1.9
4	C5-C6-C7-C8 78°; C6-C7-C8-C9 179°; C7-C8-C9-C10 178°; C8-C9-C10-O11 4°; C9-C10-O12-H25 -179°	2.1
5	C5-C6-C7-C8 90°; C6-C7-C8-C9 64°; C7-C8-C9-C10 61°; C8-C9-C10-O11 -113°; C9-C10-O12-H25 -179°	5.1

## CC(=O)O[C@H](CC#N)c1ccccc1

conformer	shape	energy above the lowest (kJ/mol)
1	C1-C2-O4-C5 179°; C2-O4-C5-C6 -77°; O4-C5-C6-C7 -56°; O4-C5-C9-C10 37°	0.0
2	C1-C2-O4-C5 -179°; C2-O4-C5-C6 -157°; O4-C5-C6-C7 61°; O4-C5-C9-C10 -128°	1.0
3	C1-C2-O4-C5 -176°; C2-O4-C5-C6 -157°; O4-C5-C6-C7 -60°; O4-C5-C9-C10 -143°	2.5
4	C1-C2-O4-C5 -176°; C2-O4-C5-C6 -159°; O4-C5-C6-C7 176°; O4-C5-C9-C10 -136°	2.9